## Electron affinities of radicals (computed, gas phase, 298.15 K, machine-learned potential, ±0.02 eV)

{"radical": "N#C[CH]CCN=O", "anion": "N#C[CH-]CCN=O", "electron_affinity_ev": 1.866}
{"radical": "N#C[CH]CC(CN)N=O", "anion": "N#C[CH-]CC(CN)N=O", "electron_affinity_ev": 1.990}
{"radical": "N#C[CH]CC(N=O)Oc1ccccc1", "anion": "N#C[CH-]CC(N=O)Oc1ccccc1", "electron_affinity_ev": 2.062}
{"radical": "N#C[CH]CC(C#N)N=O", "anion": "N#C[CH-]CC(C#N)N=O", "electron_affinity_ev": 2.382}
{"radical": "N#C[CH]C(CBr)N=O", "anion": "N#C[CH-]C(CBr)N=O", "electron_affinity_ev": 2.546}
{"radical": "N#C[CH]C(CC(F)F)N=O", "anion": "N#C[CH-]C(CC(F)F)N=O", "electron_affinity_ev": 2.552}
{"radical": "N#C[C](Cc1ccc(Cl)cc1)N=O", "anion": "N#C[C-](Cc1ccc(Cl)cc1)N=O", "electron_affinity_ev": 2.884}
{"radical": "N#C[C](CCl)N=O", "anion": "N#C[C-](CCl)N=O", "electron_affinity_ev": 2.998}
{"radical": "N#CCC[C](C#N)N=O", "anion": "N#CCC[C-](C#N)N=O", "electron_affinity_ev": 3.103}